A relaxed molecule, calculated positions (Å). Atoms in the order of the SMILES, hydrogens last

C=C/C=C(\C(=C)C)C(=O)C=C

Bonds of each atom but hydrogen, with their lengths:
C1: C2 1.340, H12 1.080, H13 1.082
C2: C1 1.340, C3 1.448, H14 1.083
C3: C2 1.448, C4 1.350, H15 1.086
C4: C3 1.350, C5 1.484, C8 1.497
C5: C4 1.484, C6 1.335, C7 1.503
C6: C5 1.335, H16 1.082, H17 1.082
C7: C5 1.503, H18 1.091, H19 1.088, H20 1.091
C8: C4 1.497, O9 1.218, C10 1.489
O9: C8 1.218
C10: C8 1.489, C11 1.334, H21 1.081
C11: C10 1.334, H22 1.082, H23 1.080

C3=C4 E: C2 and C8 on opposite sides

| atom | x (Å) | y (Å) | z (Å) |
| --- | --- | --- | --- |
| C1 | 0.589 | -2.412 | 2.993 |
| C2 | 0.179 | -1.871 | 1.838 |
| C3 | 0.532 | -0.521 | 1.452 |
| C4 | 0.200 | 0.088 | 0.294 |
| C5 | -0.582 | -0.572 | -0.781 |
| C6 | -0.088 | -1.603 | -1.471 |
| C7 | -1.958 | -0.021 | -1.031 |
| C8 | 0.643 | 1.507 | 0.115 |
| O9 | 1.022 | 2.178 | 1.058 |
| C10 | 0.637 | 2.060 | -1.268 |
| C11 | 0.897 | 3.350 | -1.485 |
| H12 | 0.310 | -3.416 | 3.275 |
| H13 | 1.214 | -1.855 | 3.678 |
| H14 | -0.438 | -2.446 | 1.159 |
| H15 | 1.103 | 0.066 | 2.165 |
| H16 | 0.905 | -1.984 | -1.272 |
| H17 | -0.667 | -2.082 | -2.250 |
| H18 | -2.576 | -0.138 | -0.139 |
| H19 | -2.440 | -0.530 | -1.863 |
| H20 | -1.919 | 1.047 | -1.250 |
| H21 | 0.422 | 1.385 | -2.085 |
| H22 | 1.109 | 4.005 | -0.650 |
| H23 | 0.904 | 3.764 | -2.483 |